Molecules relaxed and distorted: calculated positions (nm); atoms in the order of the SMILES, hydrogens last

# COCC[C@H](F)C(C)C

663.5 kJ/mol higher:
{"atoms": ["C", "O", "C", "C", "C", "F", "C", "C", "C", "H", "H", "H", "H", "H", "H", "H", "H", "H", "H", "H", "H", "H", "H", "H"],
 "positions": [[-0.0565, 0.1241, -0.3487], [-0.0036, 0.1093, -0.216], [-0.0544, 0.1639, -0.1058], [0.004, 0.1175, 0.0149], [-0.0339, -0.0415, 0.0408], [-0.1866, -0.039, 0.0373], [0.0258, -0.087, 0.1657], [0.1847, -0.0976, 0.1783], [-0.0146, -0.2227, 0.1851], [-0.165, 0.1087, -0.3416], [-0.0438, 0.2439, -0.3581], [-0.0048, 0.0975, -0.4141], [-0.1674, 0.1587, -0.1064], [-0.0622, 0.2736, -0.1222], [0.0948, 0.1399, 0.009], [-0.0385, 0.1796, 0.0978], [0.0087, -0.1005, -0.0428], [-0.0071, -0.029, 0.2442], [0.2114, 0.0151, 0.1652], [0.2259, -0.1475, 0.0771], [0.2187, -0.1469, 0.2642], [0.0263, -0.25, 0.2944], [-0.0077, -0.2833, 0.1266], [-0.1322, -0.229, 0.1969]]}

Relaxed:
{"atoms": ["C", "O", "C", "C", "C", "F", "C", "C", "C", "H", "H", "H", "H", "H", "H", "H", "H", "H", "H", "H", "H", "H", "H", "H"],
 "positions": [[-0.0595, 0.1326, -0.3443], [-0.0034, 0.0956, -0.2207], [-0.0658, 0.1629, -0.1133], [-0.0043, 0.1133, 0.0156], [-0.0333, -0.033, 0.0412], [-0.1729, -0.0471, 0.0468], [0.0249, -0.0881, 0.1701], [0.1773, -0.0805, 0.1688], [-0.0206, -0.2319, 0.1916], [-0.1657, 0.1065, -0.3489], [-0.0493, 0.2403, -0.3616], [-0.0059, 0.0788, -0.4219], [-0.1735, 0.1436, -0.1144], [-0.0506, 0.271, -0.1234], [0.1035, 0.1285, 0.0105], [-0.0428, 0.1719, 0.0993], [-0.0001, -0.0932, -0.0438], [-0.0133, -0.0263, 0.2519], [0.2139, 0.0219, 0.1671], [0.2175, -0.1325, 0.0816], [0.2178, -0.1287, 0.2577], [0.0178, -0.2704, 0.286], [0.0172, -0.2959, 0.1116], [-0.129, -0.2396, 0.1926]]}

# CC(=O)CNC(=S)Nc1ccc(C(F)(F)F)cc1

184.6 kJ/mol higher:
{"atoms": ["C", "C", "O", "C", "N", "C", "S", "N", "C", "C", "C", "C", "C", "F", "F", "F", "C", "C", "H", "H", "H", "H", "H", "H", "H", "H", "H", "H", "H"],
 "positions": [[0.0306, -0.2447, 0.4239], [0.0144, -0.1697, 0.2878], [-0.0864, -0.1415, 0.2461], [0.1504, -0.1247, 0.2319], [0.1287, -0.0641, 0.1066], [0.2362, -0.0199, 0.0319], [0.3963, -0.039, 0.0652], [0.1936, 0.0487, -0.0847], [0.0704, 0.0759, -0.1382], [0.0481, 0.2046, -0.1953], [-0.0718, 0.2329, -0.2475], [-0.1718, 0.1449, -0.242], [-0.3089, 0.1841, -0.3049], [-0.377, 0.2585, -0.2098], [-0.3004, 0.245, -0.414], [-0.3868, 0.0712, -0.3166], [-0.1572, 0.0104, -0.1975], [-0.0391, -0.0195, -0.1366], [0.0757, -0.3479, 0.4069], [-0.0721, -0.2616, 0.463], [0.0909, -0.2057, 0.4931], [0.2115, -0.0657, 0.2941], [0.2161, -0.2104, 0.2288], [0.0393, -0.0402, 0.0884], [0.2775, 0.0934, -0.1257], [0.1273, 0.2747, -0.1844], [-0.0917, 0.3298, -0.2936], [-0.2365, -0.066, -0.1909], [-0.0137, -0.1183, -0.0918]]}

Relaxed:
{"atoms": ["C", "C", "O", "C", "N", "C", "S", "N", "C", "C", "C", "C", "C", "F", "F", "F", "C", "C", "H", "H", "H", "H", "H", "H", "H", "H", "H", "H", "H"],
 "positions": [[0.0268, -0.2498, 0.4199], [0.0218, -0.1705, 0.2925], [-0.082, -0.1403, 0.2378], [0.1552, -0.1298, 0.2341], [0.1331, -0.0616, 0.1099], [0.2334, -0.0188, 0.032], [0.3942, -0.0402, 0.0699], [0.1986, 0.0467, -0.0831], [0.0707, 0.0752, -0.1338], [0.0478, 0.2019, -0.1884], [-0.075, 0.2329, -0.2439], [-0.1772, 0.1383, -0.2437], [-0.3111, 0.1758, -0.2993], [-0.378, 0.2574, -0.2163], [-0.2997, 0.2409, -0.4157], [-0.3889, 0.0693, -0.3205], [-0.1551, 0.0122, -0.19], [-0.031, -0.0202, -0.1366], [0.0687, -0.3483, 0.3991], [-0.0732, -0.2607, 0.4604], [0.0921, -0.2015, 0.4924], [0.2084, -0.0666, 0.306], [0.2181, -0.2179, 0.2197], [0.0367, -0.0393, 0.0898], [0.2775, 0.0908, -0.1276], [0.1269, 0.2756, -0.1864], [-0.0921, 0.3307, -0.2864], [-0.2338, -0.0618, -0.1916], [-0.013, -0.1201, -0.1002]]}

# CS[C@H](F)Cl

Relaxed:
{"atoms": ["C", "S", "C", "F", "Cl", "H", "H", "H", "H"],
 "positions": [[0.1155, 0.0002, 0.0757], [-0.0616, -0.0006, 0.108], [-0.1221, -0.0067, -0.0593], [-0.0821, -0.1202, -0.1238], [-0.0711, 0.131, -0.1598], [0.1436, 0.09, 0.0215], [0.1638, -0.0003, 0.173], [0.1443, -0.0886, 0.0203], [-0.2305, -0.0049, -0.0555]]}

28.2 kJ/mol higher:
{"atoms": ["C", "S", "C", "F", "Cl", "H", "H", "H", "H"],
 "positions": [[0.1185, -0.0003, 0.0738], [-0.0574, -0.0018, 0.1094], [-0.1202, -0.014, -0.0566], [-0.0788, -0.1243, -0.1206], [-0.0701, 0.1286, -0.1584], [0.1368, 0.0825, 0.0212], [0.1625, 0.0017, 0.1754], [0.1453, -0.0905, 0.016], [-0.224, -0.0077, -0.0633]]}

# N#CCC(=O)O/N=C\B(O)O

Relaxed:
{"atoms": ["N", "C", "C", "C", "O", "O", "N", "C", "B", "O", "O", "H", "H", "H", "H", "H"],
 "positions": [[-0.2675, -0.0062, 0.1036], [-0.1806, -0.0596, 0.1581], [-0.0684, -0.1257, 0.2235], [0.063, -0.1165, 0.1473], [0.1621, -0.1717, 0.183], [0.0484, -0.0376, 0.038], [0.1709, -0.0242, -0.0356], [0.1513, 0.0493, -0.1382], [0.0221, 0.1231, -0.194], [0.0474, 0.1961, -0.3056], [-0.1026, 0.1191, -0.1435], [-0.0522, -0.082, 0.322], [-0.0906, -0.2313, 0.2381], [0.2435, 0.0607, -0.1946], [-0.0316, 0.2398, -0.3382], [-0.1151, 0.0666, -0.0639]]}

734.2 kJ/mol higher:
{"atoms": ["N", "C", "C", "C", "O", "O", "N", "C", "B", "O", "O", "H", "H", "H", "H", "H"],
 "positions": [[-0.2662, -0.0089, 0.1017], [-0.1807, -0.0348, 0.1554], [-0.0591, -0.1335, 0.2236], [0.0515, -0.1081, 0.1608], [0.1498, -0.1617, 0.1771], [0.0648, -0.0364, 0.0591], [0.161, -0.0099, -0.0256], [0.1423, 0.036, -0.1425], [0.0185, 0.1173, -0.1956], [0.0506, 0.2096, -0.2861], [-0.0917, 0.1214, -0.1428], [-0.0514, -0.0744, 0.3191], [-0.0954, -0.2383, 0.2474], [0.238, 0.0297, -0.194], [-0.006, 0.2399, -0.3307], [-0.1215, 0.0622, -0.0681]]}